Conformers (computed, isolated molecules, atoms numbered as in the SMILES, hydrogens last, machine-learned potential, ±0.1 kcal/mol)

**C=CC[C@H]1C(=O)OC[C@H]1B(O)O**

conformer: shape | ΔE (kcal/mol)
1: C1-C2-C3-C4 -133°; C2-C3-C4-C5 -53°; C8-C9-B10-O11 50°; C9-B10-O11-H22 5°; C9-B10-O12-H23 -179° | 0.00
2: C1-C2-C3-C4 124°; C2-C3-C4-C5 167°; C8-C9-B10-O11 -153°; C9-B10-O11-H22 -3°; C9-B10-O12-H23 -180° | 0.68
3: C1-C2-C3-C4 -120°; C2-C3-C4-C5 -57°; C8-C9-B10-O11 2°; C9-B10-O11-H22 8°; C9-B10-O12-H23 179° | 0.92

**C=CC[C@H]1C(=O)OC[C@@H]1B(O)O**

1: C1-C2-C3-C4 -123°; C2-C3-C4-C5 -75°; C8-C9-B10-O11 -19°; C9-B10-O11-H22 -178°; C9-B10-O12-H23 -2° | 0.00
2: C1-C2-C3-C4 -114°; C2-C3-C4-C5 -59°; C8-C9-B10-O11 -16°; C9-B10-O11-H22 -178°; C9-B10-O12-H23 178° | 3.31
3: C1-C2-C3-C4 -116°; C2-C3-C4-C5 82°; C8-C9-B10-O11 153°; C9-B10-O11-H22 177°; C9-B10-O12-H23 -177° | 5.79

**C=CC[C@H]1C(=O)OC[C@H]1C#CC**

1: C1-C2-C3-C4 114°; C2-C3-C4-C5 172° | 0.00
2: C1-C2-C3-C4 -114°; C2-C3-C4-C5 180° | 0.23
3: C1-C2-C3-C4 -114°; C2-C3-C4-C5 180° | 0.24
4: C1-C2-C3-C4 -120°; C2-C3-C4-C5 -51° | 0.66
5: C1-C2-C3-C4 -6°; C2-C3-C4-C5 170° | 0.74

**C=CC[C@H]1C(=O)OC[C@H]1C(=O)O**

1: C1-C2-C3-C4 125°; C2-C3-C4-C5 164°; C8-C9-C10-O11 24°; C9-C10-O12-H22 -176° | 0.00
2: C1-C2-C3-C4 -117°; C2-C3-C4-C5 -62°; C8-C9-C10-O11 157°; C9-C10-O12-H22 -177° | 0.02
3: C1-C2-C3-C4 100°; C2-C3-C4-C5 -57°; C8-C9-C10-O11 9°; C9-C10-O12-H22 -180° | 0.09
4: C1-C2-C3-C4 -113°; C2-C3-C4-C5 175°; C8-C9-C10-O11 -138°; C9-C10-O12-H22 178° | 0.45
5: C1-C2-C3-C4 122°; C2-C3-C4-C5 67°; C8-C9-C10-O11 9°; C9-C10-O12-H22 -179° | 0.48

**C=CC[C@H]1C(=O)OC[C@@H]1C(=O)O**

1: C1-C2-C3-C4 -116°; C2-C3-C4-C5 -60°; C8-C9-C10-O11 -118°; C9-C10-O12-H22 -179° | 0.00
2: C1-C2-C3-C4 -111°; C2-C3-C4-C5 -59°; C8-C9-C10-O11 -18°; C9-C10-O12-H22 178° | 0.04
3: C1-C2-C3-C4 -113°; C2-C3-C4-C5 178°; C8-C9-C10-O11 -57°; C9-C10-O12-H22 -180° | 1.15
4: C1-C2-C3-C4 95°; C2-C3-C4-C5 -69°; C8-C9-C10-O11 -117°; C9-C10-O12-H22 -180° | 1.20
5: C1-C2-C3-C4 116°; C2-C3-C4-C5 70°; C8-C9-C10-O11 -114°; C9-C10-O12-H22 -179° | 1.48

**C=CC[C@H]1C(=O)OC[C@@H]1C(C)C**

1: C1-C2-C3-C4 -119°; C2-C3-C4-C5 -63°; C8-C9-C10-C11 -177° | 0.00
2: C1-C2-C3-C4 118°; C2-C3-C4-C5 175°; C8-C9-C10-C11 -60° | 0.76
3: C1-C2-C3-C4 -115°; C2-C3-C4-C5 -61°; C8-C9-C10-C11 -60° | 0.81
4: C1-C2-C3-C4 118°; C2-C3-C4-C5 176°; C8-C9-C10-C11 71° | 0.93
5: C1-C2-C3-C4 120°; C2-C3-C4-C5 78°; C8-C9-C10-C11 61° | 1.06